**Proton affinities, computed (isolated molecules, 298.15 K, machine-learned potential, ±0.6 kcal/mol)**

**C=CC(OCC=COC(F)(F)F)C(F)(F)F**

ion formed	atom	proton affinity (kcal/mol)
C=CC([OH+]CC=COC(F)(F)F)C(F)(F)F	O	187.7

**C=CC(OCC=COC(F)(F)F)c1ccccc1**

ion formed	atom	proton affinity (kcal/mol)
C=CC([OH+]CC=COC(F)(F)F)c1ccccc1	O	205.3

**C=CC(OCC=COC)C(N)=O**

ion formed	atom	proton affinity (kcal/mol)
C=CC(OCC=COC)C(N)=[OH+]	O	222.7
C=CC([OH+]CC=COC)C(N)=O	O	211.7